Calculated positions (Å), a relaxed molecule. Atoms in the order of the SMILES, hydrogens last

O=C(/C=C(\O)Cc1ccccc1)Cc1ccco1

Positions:
O1 -2.182 2.659 -1.670
C2 -1.384 1.717 -1.580
C3 -1.132 1.029 -0.341
C4 -1.749 1.431 0.804
O5 -2.606 2.441 0.840
C6 -1.523 0.810 2.152
C7 -0.616 -0.386 2.135
C8 -1.138 -1.669 1.990
C9 -0.298 -2.775 1.922
C10 1.081 -2.606 1.997
C11 1.612 -1.329 2.143
C12 0.767 -0.227 2.214
C13 -0.649 1.273 -2.837
C14 0.642 0.584 -2.593
C15 1.918 1.025 -2.449
C16 2.711 -0.125 -2.132
C17 1.854 -1.174 -2.106
O18 0.588 -0.763 -2.387
H19 -0.443 0.202 -0.309
H20 -2.672 2.773 -0.093
H21 -1.123 1.593 2.800
H22 -2.503 0.549 2.556
H23 -2.211 -1.802 1.926
H24 -0.718 -3.765 1.812
H25 1.736 -3.464 1.946
H26 2.682 -1.190 2.202
H27 1.183 0.766 2.321
H28 -0.500 2.160 -3.449
H29 -1.321 0.609 -3.385
H30 2.249 2.042 -2.550
H31 3.770 -0.164 -1.952
H32 1.977 -2.225 -1.924

Double bonds: O1=C2, C3=C4
Aromatic bonds: C7:C8, C7:C12, C8:C9, C9:C10, C10:C11, C11:C12, C14:C15, C14:O18, C15:C16, C16:C17, C17:O18

Angles: O1–C2–C3 123°, O1–C2–C13 118°, C3–C2–C13 119°, C2–C3–C4 120°, C3–C4–O5 123°, C3–C4–C6 124°, O5–C4–C6 113°, C4–C6–C7 114°, C6–C7–C8 121°, C6–C7–C12 121°, C8–C7–C12 119°, C7–C8–C9 121°, C8–C9–C10 120°, C9–C10–C11 120°, C10–C11–C12 120°, C7–C12–C11 121°, C2–C13–C14 115°, C13–C14–C15 133°, C13–C14–O18 117°, C15–C14–O18 110°, C14–C15–C16 106°, C15–C16–C17 106°, C16–C17–O18 111°, C14–O18–C17 107°

C3=C4 Z: C2 and O5 on the same side